**Electron affinities of radicals, calculated (isolated molecules, 298.15 K, machine-learned potential, ±0.02 eV)**

radical: anion, electron affinity (eV)
CN(C)c1nc2ccc([S])cc2[nH]1: CN(C)c1nc2ccc([S-])cc2[nH]1, 2.086
CN(C)C1=Nc2ccc(S)cc2[N]1: CN(C)c1nc2ccc(S)cc2[n-]1, 2.616
CN(C)C1=Nc2ccc([N+](=O)[O-])cc2[N]1: CN(C)c1nc2ccc([N+](=O)[O-])cc2[n-]1, 3.150